# Calculated enthalpies of isomers of C15H20N2O4S2 (isolated molecules, 298.15 K, machine-learned potential, ±1.4 kJ/mol)

isomer: relative enthalpy (kJ/mol)
O=C(CCSc1csnc1OC(=O)[C@@H]1CCCO1)[C@@H]1CCCN1: 1.2
O=C(CCSc1csnc1OC(=O)[C@H]1CCCO1)[C@@H]1CCCN1: 0.0